Geometry (calculated, gas phase, Å, at the energy minimum):

19
C5H12SSi
C 0.037 1.437 -1.236
C -0.391 -1.587 -0.981
H -2.137 1.566 1.124
C -0.499 0.189 1.515
H 0.086 -1.775 -1.945
H 0.444 2.336 -0.771
H -1.028 1.598 -1.407
H -1.462 -1.472 -1.151
H 0.514 1.323 -2.210
Si 0.333 -0.073 -0.179
H -0.248 -2.470 -0.357
H 0.036 1.006 2.005
C -1.926 0.522 1.353
C 2.157 -0.299 0.138
H -0.374 -0.732 2.086
S -3.166 -0.523 1.410
H 2.340 -1.156 0.788
H 2.589 0.582 0.614
H 2.693 -0.471 -0.796
SMILES: C[Si](C)(C)CC=S

22
C7H11NO2S
C 0.685 1.181 -0.018
C -1.126 -0.254 0.533
S -0.119 2.528 0.455
H -0.378 -1.959 2.530
N 1.629 2.796 -2.377
H -1.364 -2.222 -0.385
H -2.824 -1.492 2.243
H 1.116 3.311 -1.681
O 2.538 0.795 -2.924
H -0.561 -3.510 1.595
C 2.070 1.186 -0.605
H 2.507 0.196 -0.525
O 0.217 -0.054 0.043
C -1.381 -1.721 0.572
H -1.809 0.276 -0.130
H -1.202 0.192 1.526
H 2.672 1.912 -0.062
H 1.533 3.042 -3.345
C 2.090 1.555 -2.091
H -3.017 -3.034 1.297
C -2.371 -2.220 1.586
C -0.907 -2.503 1.761
SMILES: NC(=O)CC(=S)OCC1CC1

17
C7H9Br
Br 2.137 -0.310 3.204
C 1.333 0.210 1.597
C 0.469 0.796 -0.184
H 1.954 -0.887 -0.205
H -0.091 -0.052 -2.115
H -1.204 -2.085 -1.234
H 0.600 1.805 -0.579
C -0.425 -0.009 -1.086
H -2.293 0.559 -0.039
H -2.550 -0.017 -1.746
H -0.961 -1.493 0.472
C -1.911 -0.006 -0.877
H 2.727 0.714 -0.030
C 1.838 0.123 0.184
C 0.161 0.781 1.308
C -1.108 -1.242 -0.569
H -0.677 1.114 1.901
SMILES: BrC1=C[C@H](C2CC2)C1

31
C13H18
H 1.655 0.977 -2.775
C -1.661 0.495 0.398
H 2.760 1.251 1.380
C -2.735 -2.966 1.534
H 1.564 -1.441 -0.367
H -3.695 -3.348 1.871
C -4.124 -1.153 0.588
C 1.782 2.752 -0.692
C -0.510 1.186 0.038
H -0.442 -2.649 0.269
H -5.011 -1.695 0.886
H 2.726 3.219 -0.976
H 3.259 -0.151 0.434
H 3.985 1.425 0.116
C -1.677 -0.898 0.480
H 3.339 1.267 -2.314
H -2.066 -2.885 2.391
H 1.488 3.154 0.277
H -4.264 -0.224 0.056
C -2.904 -1.637 0.854
C 0.664 -0.878 -0.157
H 1.031 3.040 -1.429
H 2.604 -0.313 -2.036
H -2.302 -3.702 0.855
C -0.481 -1.571 0.208
C 2.417 0.760 -2.025
H -2.554 1.052 0.644
C 1.965 1.237 -0.641
C 0.680 0.516 -0.252
C 3.057 0.918 0.386
H -0.551 2.264 -0.003
SMILES: C=C(C)c1ccc(C(C)(C)C)cc1